Conformers, calculated (isolated molecules, atoms numbered as in the SMILES, hydrogens last, machine-learned potential, ±0.1 kcal/mol)

**COC(=O)C[C@@H](Cl)NC(C)=O**

{"conformer": "1", "shape": "C1-O2-C3-O4 0°; O2-C3-C5-C6 140°; C3-C5-C6-Cl7 -64°; C5-C6-N8-C9 155°; C6-N8-C9-C10 170°; hydrogen bond N8-H···O4 2.08 Å", "delta_e_kcal_per_mol": 0.00}
{"conformer": "2", "shape": "C1-O2-C3-O4 0°; O2-C3-C5-C6 145°; C3-C5-C6-Cl7 -65°; C5-C6-N8-C9 162°; C6-N8-C9-C10 -14°; hydrogen bond N8-H···O4 2.10 Å", "delta_e_kcal_per_mol": 2.88}
{"conformer": "3", "shape": "C1-O2-C3-O4 -1°; O2-C3-C5-C6 149°; C3-C5-C6-Cl7 167°; C5-C6-N8-C9 154°; C6-N8-C9-C10 -15°", "delta_e_kcal_per_mol": 3.41}
{"conformer": "4", "shape": "C1-O2-C3-O4 0°; O2-C3-C5-C6 -140°; C3-C5-C6-Cl7 66°; C5-C6-N8-C9 164°; C6-N8-C9-C10 -16°", "delta_e_kcal_per_mol": 3.81}

**N[C@@H]1N[C@H]2CCNC[C@@H]2O1**

{"conformer": "1", "shape": "H11-N1-C2-N3 -168°; N3 on C4 equatorial; O10 on C9 equatorial", "delta_e_kcal_per_mol": 0.00}
{"conformer": "2", "shape": "H11-N1-C2-N3 -168°", "delta_e_kcal_per_mol": 5.45}
{"conformer": "3", "shape": "H11-N1-C2-N3 169°", "delta_e_kcal_per_mol": 6.79}
{"conformer": "4", "shape": "H11-N1-C2-N3 171°", "delta_e_kcal_per_mol": 6.82}

**N[C@@H]1N[C@H]2CCNC[C@H]2O1**

{"conformer": "1", "shape": "H11-N1-C2-N3 72°; N3 on C4 equatorial; O10 on C9 axial", "delta_e_kcal_per_mol": 0.00}
{"conformer": "2", "shape": "H11-N1-C2-N3 171°; N3 on C4 equatorial; O10 on C9 axial", "delta_e_kcal_per_mol": 1.23}
{"conformer": "3", "shape": "H11-N1-C2-N3 -170°; N3 on C4 axial; O10 on C9 equatorial", "delta_e_kcal_per_mol": 1.50}
{"conformer": "4", "shape": "H11-N1-C2-N3 -65°; N3 on C4 equatorial; O10 on C9 axial", "delta_e_kcal_per_mol": 2.58}